Reaction enthalpies from bond strengths (computed, gas phase, 298.15 K, bond dissociation enthalpies in kcal/mol, ±0.5 kcal/mol)

CCc1nc(O)c[nH]1 + hydrogen peroxide (OO) → OCc1nc(O)c[nH]1 + methanol (CO); broken C-C in CCc1nc(O)c[nH]1 75.4, O-O in hydrogen peroxide (OO) 50.1; formed C-O in OCc1nc(O)c[nH]1 79.6, C-O in methanol (CO) 91.8; ΔH 125.5 - 171.4 = -45.9 kcal/mol